**Bond lengths and angles (calculated, isolated molecules, atoms numbered as in the SMILES, hydrogens last)**

NC[C@H](O)/C=C\c1ccncc1

bond	length (Å)
N1-C2	1.463
C2-C3	1.522
C3-O4	1.421
C3-C5	1.497
C5=C6	1.338
C6-C7	1.471
C7:C8	1.396
C8:C9	1.390
C9:N10	1.336
N10:C11	1.336
C11:C12	1.388
C12:C7	1.396
N1-H13	1.010
N1-H14	1.011
C2-H15	1.091
C2-H16	1.094
C3-H17	1.097
O4-H18	0.967
C5-H19	1.084
C6-H20	1.084
C8-H21	1.081
C9-H22	1.083
C11-H23	1.083
C12-H24	1.082

angle	value (degrees)
N1-C2-C3	108.4
C2-C3-O4	109.3
C2-C3-C5	111.0
O4-C3-C5	109.1
C3-C5-C6	125.9
C5-C6-C7	126.7
C6-C7-C8	122.9
C6-C7-C12	119.9
C8-C7-C12	117.1
C7-C8-C9	118.9
C8-C9-N10	124.2
C9-N10-C11	116.5
N10-C11-C12	123.8
C11-C12-C7	119.4

CC(=O)OCO[P@](=O)(O)OP(=O)(O)O

bond	length (Å)
C1-C2	1.492
C2=O3	1.208
C2-O4	1.343
O4-C5	1.412
C5-O6	1.410
O6-P7	1.586
P7=O8	1.440
P7-O9	1.559
P7-O10	1.615
O10-P11	1.588
P11=O12	1.464
P11-O13	1.560
P11-O14	1.553
C1-H15	1.083
C1-H16	1.088
C1-H17	1.087
C5-H18	1.084
C5-H19	1.089
O9-H20	0.987
O13-H21	0.961
O14-H22	0.976

angle	value (degrees)
C1-C2-O3	125.2
C1-C2-O4	111.5
O3-C2-O4	123.3
C2-O4-C5	116.4
O4-C5-O6	107.3
C5-O6-P7	122.3
O6-P7-O8	111.8
O6-P7-O9	106.0
O6-P7-O10	103.2
O8-P7-O9	117.9
O8-P7-O10	112.2
O9-P7-O10	104.5
P7-O10-P11	130.7
O10-P11-O12	110.8

Nc1ncc(NC(=O)O)s1

bond	length (Å)
N1-C2	1.382
C2:N3	1.294
N3:C4	1.381
C4:C5	1.356
C5-N6	1.395
N6-C7	1.353
C7=O8	1.208
C7-O9	1.351
C5:S10	1.735
S10:C2	1.744
N1-H11	1.006
N1-H12	1.008
C4-H13	1.079
N6-H14	1.004
O9-H15	0.963

angle	value (degrees)
N1-C2-N3	123.7
N1-C2-S10	120.0
N3-C2-S10	116.2
C2-N3-C4	109.9
N3-C4-C5	115.7
C4-C5-N6	126.4
C4-C5-S10	110.5
N6-C5-S10	123.1
C5-N6-C7	124.3
N6-C7-O8	125.6
N6-C7-O9	110.3
O8-C7-O9	124.1
C5-S10-C2	87.7

CP(C)CC(=O)SCc1ccc([N+](=O)[O-])cc1

bond	length (Å)
C1-P2	1.837
P2-C3	1.832
P2-C4	1.870
C4-C5	1.495
C5=O6	1.209
C5-S7	1.782
S7-C8	1.814
C8-C9	1.501
C9:C10	1.397
C10:C11	1.386
C11:C12	1.388
C12-N13	1.468
N13=O14	1.222
N13-O15	1.222
C12:C16	1.385
C16:C17	1.390
C17:C9	1.395
C1-H18	1.091
C1-H19	1.089
C1-H20	1.090
C3-H21	1.090
C3-H22	1.089
C3-H23	1.089
C4-H24	1.090
C4-H25	1.090
C8-H26	1.089
C8-H27	1.087
C10-H28	1.082
C11-H29	1.078
C16-H30	1.078
C17-H31	1.080

angle	value (degrees)
C1-P2-C3	99.2
C1-P2-C4	102.0
C3-P2-C4	100.4
P2-C4-C5	114.0
C4-C5-O6	124.6
C4-C5-S7	113.0
O6-C5-S7	122.4
C5-S7-C8	98.9
S7-C8-C9	111.6
C8-C9-C10	120.1
C8-C9-C17	120.5
C10-C9-C17	119.3
C9-C10-C11	120.9
C10-C11-C12	118.3